Calculated conformers of C=Cc1cccc(S(=O)(=O)NCNC(C)=O)c1 (isolated molecules, atoms numbered as in the SMILES, hydrogens last, ±0.1 kcal/mol):

conformer,shape,relative energy (kcal/mol)
1,C1-C2-C3-C4 1°; C6-C7-S8-O9 -1°; C7-S8-N11-C12 67°; S8-N11-C12-N13 -73°; N11-C12-N13-C14 -58°,0.00
2,C1-C2-C3-C4 172°; C6-C7-S8-O9 -41°; C7-S8-N11-C12 75°; S8-N11-C12-N13 -69°; N11-C12-N13-C14 -58°,0.10
3,C1-C2-C3-C4 -173°; C6-C7-S8-O9 41°; C7-S8-N11-C12 -70°; S8-N11-C12-N13 72°; N11-C12-N13-C14 57°,0.15
4,C1-C2-C3-C4 173°; C6-C7-S8-O9 -174°; C7-S8-N11-C12 91°; S8-N11-C12-N13 73°; N11-C12-N13-C14 68°,1.37
5,C1-C2-C3-C4 -7°; C6-C7-S8-O9 -162°; C7-S8-N11-C12 64°; S8-N11-C12-N13 154°; N11-C12-N13-C14 65°,3.18